**Conformers, computed (gas phase, atoms numbered as in the SMILES, hydrogens last, machine-learned potential, ±0.1 kcal/mol)**

CC[C@H]1C[C@H](C(=O)Nc2nncs2)[C@@]1(C(=O)O)[N+](=O)[O-]

conformer	shape	ΔE (kcal/mol)
1	C1-C2-C3-C4 76°; C4-C5-C6-O7 -11°; C5-C6-N8-C9 173°; C6-N8-C9-N10 -175°; C5-C14-C15-O16 -94°	0.00
2	C1-C2-C3-C4 -46°; C4-C5-C6-O7 -6°; C5-C6-N8-C9 174°; C6-N8-C9-N10 -176°; C5-C14-C15-O16 -90°	1.29
3	C1-C2-C3-C4 179°; C4-C5-C6-O7 -54°; C5-C6-N8-C9 -179°; C6-N8-C9-N10 -179°; C5-C14-C15-O16 -125°	1.79

N[C@](CCl)([C@H](OC(=O)c1nnns1)C(F)(F)F)[N+](=O)[O-]

conformer	shape	ΔE (kcal/mol)
1	H21-N1-C2-C3 -51°; N1-C2-C3-Cl4 57°; N1-C2-C5-O6 164°; C2-C5-O6-C7 118°; C5-O6-C7-O8 6°	0.00
2	H21-N1-C2-C3 -52°; N1-C2-C3-Cl4 59°; N1-C2-C5-O6 62°; C2-C5-O6-C7 109°; C5-O6-C7-O8 -4°	0.97
3	H21-N1-C2-C3 -48°; N1-C2-C3-Cl4 57°; N1-C2-C5-O6 -45°; C2-C5-O6-C7 124°; C5-O6-C7-O8 5°	2.07
4	H21-N1-C2-C3 -166°; N1-C2-C3-Cl4 -60°; N1-C2-C5-O6 -43°; C2-C5-O6-C7 125°; C5-O6-C7-O8 7°	3.62
5	H21-N1-C2-C3 -51°; N1-C2-C3-Cl4 58°; N1-C2-C5-O6 63°; C2-C5-O6-C7 -81°; C5-O6-C7-O8 -18°	4.65

N[C@](CCl)([C@@H](OC(=O)c1nnns1)C(F)(F)F)[N+](=O)[O-]

conformer	shape	ΔE (kcal/mol)
1	H21-N1-C2-C3 -55°; N1-C2-C3-Cl4 61°; N1-C2-C5-O6 -53°; C2-C5-O6-C7 -132°; C5-O6-C7-O8 -3°	0.00
2	H21-N1-C2-C3 -48°; N1-C2-C3-Cl4 50°; N1-C2-C5-O6 62°; C2-C5-O6-C7 -102°; C5-O6-C7-O8 -7°	1.50
3	H21-N1-C2-C3 -49°; N1-C2-C3-Cl4 57°; N1-C2-C5-O6 173°; C2-C5-O6-C7 -105°; C5-O6-C7-O8 3°	2.44
4	H21-N1-C2-C3 -173°; N1-C2-C3-Cl4 -67°; N1-C2-C5-O6 164°; C2-C5-O6-C7 -132°; C5-O6-C7-O8 -8°	4.07
5	H21-N1-C2-C3 -174°; N1-C2-C3-Cl4 -42°; N1-C2-C5-O6 -49°; C2-C5-O6-C7 -135°; C5-O6-C7-O8 -2°	4.58

O=COc1nnoc1Oc1c2c(nn1/C=C/O)C[C@H]2Cl

conformer	shape	ΔE (kcal/mol)
1	O1-C2-O3-C4 -3°; C2-O3-C4-N5 -129°; O7-C8-O9-C10 -147°; C8-O9-C10-C11 43°; N13-N14-C15-C16 13°	0.00
2	O1-C2-O3-C4 3°; C2-O3-C4-N5 127°; O7-C8-O9-C10 152°; C8-O9-C10-C11 -37°; N13-N14-C15-C16 -9°	0.56
3	O1-C2-O3-C4 -2°; C2-O3-C4-N5 -129°; O7-C8-O9-C10 12°; C8-O9-C10-C11 -51°; N13-N14-C15-C16 -11°	0.62
4	O1-C2-O3-C4 3°; C2-O3-C4-N5 122°; O7-C8-O9-C10 -29°; C8-O9-C10-C11 -7°; N13-N14-C15-C16 0°	1.61
5	O1-C2-O3-C4 3°; C2-O3-C4-N5 123°; O7-C8-O9-C10 -28°; C8-O9-C10-C11 -2°; N13-N14-C15-C16 4°	1.80

O=COc1nnoc1Oc1c2c(nn1/C=C\O)C[C@H]2Cl

conformer	shape	ΔE (kcal/mol)
1	O1-C2-O3-C4 -3°; C2-O3-C4-N5 -132°; O7-C8-O9-C10 -147°; C8-O9-C10-C11 39°; N13-N14-C15-C16 5°; hydrogen bond O17-H···N13 1.85 Å	0.00
2	O1-C2-O3-C4 -3°; C2-O3-C4-N5 -125°; O7-C8-O9-C10 -11°; C8-O9-C10-C11 -25°; N13-N14-C15-C16 -2°; hydrogen bond O17-H···N13 1.85 Å	0.56
3	O1-C2-O3-C4 2°; C2-O3-C4-N5 126°; O7-C8-O9-C10 -9°; C8-O9-C10-C11 63°; N13-N14-C15-C16 3°; hydrogen bond O17-H···N13 1.85 Å	1.44
4	O1-C2-O3-C4 -180°; C2-O3-C4-N5 -36°; O7-C8-O9-C10 138°; C8-O9-C10-C11 6°; N13-N14-C15-C16 2°; hydrogen bond O17-H···N13 1.85 Å	2.28

Cc1ccc(C[P@H]F)cc1

conformer	shape	ΔE (kcal/mol)
1	C4-C5-C6-P7 85°; C5-C6-P7-F8 165°	0.00
2	C4-C5-C6-P7 -83°; C5-C6-P7-F8 53°	0.60
3	C4-C5-C6-P7 -91°; C5-C6-P7-F8 -76°	0.92